# Electron affinities of radicals (computed, gas phase, 298.15 K, machine-learned potential, ±2 kJ/mol)

radical                     anion                        electron affinity (kJ/mol)
CC(=O)OOCCC[O]              CC(=O)OOCCC[O-]              204.2
[CH2]C(=O)OOCCCO            [CH2-]C(=O)OOCCCO            234.1
O=C(O)c1cccc(C(=O)OC[S])c1  O=C(O)c1cccc(C(=O)OC[S-])c1  253.9
[O]C(=O)c1cccc(C(=O)OCS)c1  O=C([O-])c1cccc(C(=O)OCS)c1  373.9